Electron affinities of radicals, computed (isolated molecules, 298.15 K, ±0.6 kcal/mol):

radical	anion	electron affinity (kcal/mol)
[CH2]C(=O)NCNC(=O)CNC(C)=O	[CH2-]C(=O)NCNC(=O)CNC(C)=O	49.1
CC(=O)[N]CNC(=O)CNC(C)=O	CC(=O)[N-]CNC(=O)CNC(C)=O	79.8
CC(=O)NC[N]C(=O)CNC(C)=O	CC(=O)NC[N-]C(=O)CNC(C)=O	79.7
CC(=O)N[CH]C(=O)NCNC(C)=O	CC(=O)N[CH-]C(=O)NCNC(C)=O	42.4
CC(=O)[N]CC(=O)NCNC(C)=O	CC(=O)[N-]CC(=O)NCNC(C)=O	81.3
[CH2]C(=O)NCC(=O)NCNC(C)=O	[CH2-]C(=O)NCC(=O)NCNC(C)=O	54.1